Computed electron affinities of radicals (isolated molecules, 298.15 K, ±0.5 kcal/mol):

| radical | anion | electron affinity (kcal/mol) |
| --- | --- | --- |
| C[C](CCC(C)(C)C)S(C)(=O)=O | C[C-](CCC(C)(C)C)S(C)(=O)=O | 40.4 |
| [CH2]S(=O)(=O)C(C)CCC(C)(C)C | [CH2-]S(=O)(=O)C(C)CCC(C)(C)C | 52.9 |
| O=C[C](C[N+](=O)[O-])C1CCC1 | O=C[C-](C[N+](=O)[O-])C1CCC1 | 59.7 |
| CP(C)C=CC([O])c1cccs1 | CP(C)C=CC([O-])c1cccs1 | 62.5 |